**Conformers of CC(C)[C@@H](O)C(=O)OCC(=O)O, computed (gas phase, atoms numbered as in the SMILES, hydrogens last, ±0.1 kcal/mol)**

conformer: shape, relative energy (kcal/mol)
1: C1-C2-C4-O5 -62°; C2-C4-O5-H21 115°; C2-C4-C6-O7 -116°; C4-C6-O8-C9 -179°; C6-O8-C9-C10 75°; hydrogen bond O5-H···O7 2.07 Å, 0.00
2: C1-C2-C4-O5 -64°; C2-C4-O5-H21 124°; C2-C4-C6-O7 -122°; C4-C6-O8-C9 178°; C6-O8-C9-C10 -73°; hydrogen bond O5-H···O7 2.06 Å, 1.39
3: C1-C2-C4-O5 64°; C2-C4-O5-H21 83°; C2-C4-C6-O7 68°; C4-C6-O8-C9 179°; C6-O8-C9-C10 -75°, 2.38
4: C1-C2-C4-O5 161°; C2-C4-O5-H21 119°; C2-C4-C6-O7 -113°; C4-C6-O8-C9 180°; C6-O8-C9-C10 -71°; hydrogen bond O5-H···O7 2.04 Å, 2.52